Calculated bonds broken and formed (isolated molecules, 298.15 K, bond dissociation enthalpies in kJ/mol, machine-learned potential, ±2 kJ/mol):

COCCCCCC1CC1 + chloromethane (CCl) -> CCCCCCOC + chlorocyclopropane (ClC1CC1): ΔH 6 kJ/mol
  broken: C-C in COCCCCCC1CC1 411, C-Cl in chloromethane (CCl) 350
  formed: C-C in CCCCCCOC 371, C-Cl in chlorocyclopropane (ClC1CC1) 384